Bonds broken and formed (calculated, isolated molecules, 298.15 K, bond dissociation enthalpies in kJ/mol, ±3 kJ/mol)

Cc1ccc(-c2nccc(S)n2)cc1 + hydrogen fluoride (F) -> Fc1ccc(-c2nccc(S)n2)cc1 + methane (C)
Broken: C-C in Cc1ccc(-c2nccc(S)n2)cc1 433, F-H in hydrogen fluoride (F) 570
Formed: C-F in Fc1ccc(-c2nccc(S)n2)cc1 531, C-H in methane (C) 438
ΔH = 1003 - 969 = 34 kJ/mol